Conformers, computed (isolated molecules, atoms numbered as in the SMILES, hydrogens last, machine-learned potential, ±0.004 eV):

Cc1c(OC(F)(F)F)cc(COc2ccncc2)c(NN)c1CCl:

| conformer | shape | relative energy (eV) |
| --- | --- | --- |
| 1 | C2-C3-O4-C5 98°; C3-O4-C5-F6 -177°; C9-C10-C11-O12 16°; C10-C11-O12-C13 77°; C11-O12-C13-C14 -179° | 0.000 |
| 2 | C2-C3-O4-C5 101°; C3-O4-C5-F6 -176°; C9-C10-C11-O12 117°; C10-C11-O12-C13 175°; C11-O12-C13-C14 -173° | 0.006 |
| 3 | C2-C3-O4-C5 97°; C3-O4-C5-F6 -57°; C9-C10-C11-O12 -19°; C10-C11-O12-C13 177°; C11-O12-C13-C14 -178° | 0.007 |
| 4 | C2-C3-O4-C5 98°; C3-O4-C5-F6 -176°; C9-C10-C11-O12 10°; C10-C11-O12-C13 78°; C11-O12-C13-C14 -5° | 0.057 |
| 5 | C2-C3-O4-C5 100°; C3-O4-C5-F6 66°; C9-C10-C11-O12 119°; C10-C11-O12-C13 -180°; C11-O12-C13-C14 -1° | 0.070 |

CC(=O)O/C=C/c1ccccc1:

| conformer | shape | relative energy (eV) |
| --- | --- | --- |
| 1 | C1-C2-O4-C5 -180°; C2-O4-C5-C6 178°; C5-C6-C7-C8 -18° | 0.000 |
| 2 | C1-C2-O4-C5 179°; C2-O4-C5-C6 -7°; C5-C6-C7-C8 28° | 0.155 |
| 3 | C1-C2-O4-C5 5°; C2-O4-C5-C6 -149°; C5-C6-C7-C8 -161° | 0.286 |
| 4 | C1-C2-O4-C5 -5°; C2-O4-C5-C6 152°; C5-C6-C7-C8 -170° | 0.292 |

CC(=O)O/C=C\c1ccccc1:

| conformer | shape | relative energy (eV) |
| --- | --- | --- |
| 1 | C1-C2-O4-C5 -180°; C2-O4-C5-C6 179°; C5-C6-C7-C8 0° | 0.000 |
| 2 | C1-C2-O4-C5 -10°; C2-O4-C5-C6 -73°; C5-C6-C7-C8 -25° | 0.279 |

CCO[C@@]1(C(=O)O/C=N/O)C[C@H]2CC[C@@H](CN)[C@H]2[C@H]1S(N)(=O)=O:

| conformer | shape | relative energy (eV) |
| --- | --- | --- |
| 1 | C1-C2-O3-C4 153°; C2-O3-C4-C5 -70°; O3-C4-C5-O6 9°; C4-C5-O7-C8 178°; C5-O7-C8-N9 -179°; hydrogen bond N17-H···O22 2.27 Å | 0.000 |
| 2 | C1-C2-O3-C4 150°; C2-O3-C4-C5 -70°; O3-C4-C5-O6 177°; C4-C5-O7-C8 -169°; C5-O7-C8-N9 -159°; hydrogen bond N17-H···O22 2.25 Å; hydrogen bond N21-H···O3 2.14 Å | 0.017 |
| 3 | C1-C2-O3-C4 178°; C2-O3-C4-C5 -69°; O3-C4-C5-O6 -56°; C4-C5-O7-C8 178°; C5-O7-C8-N9 173°; hydrogen bond N21-H···O3 2.00 Å | 0.053 |
| 4 | C1-C2-O3-C4 169°; C2-O3-C4-C5 49°; O3-C4-C5-O6 -116°; C4-C5-O7-C8 -176°; C5-O7-C8-N9 -175°; hydrogen bond N21-H···N17 1.82 Å | 0.177 |
| 5 | C1-C2-O3-C4 178°; C2-O3-C4-C5 -65°; O3-C4-C5-O6 121°; C4-C5-O7-C8 179°; C5-O7-C8-N9 -179° | 0.334 |

CCO[C@@]1(C(=O)O/C=N/O)C[C@H]2CC[C@H](CN)[C@@H]2[C@@H]1S(N)(=O)=O:

| conformer | shape | relative energy (eV) |
| --- | --- | --- |
| 1 | C1-C2-O3-C4 175°; C2-O3-C4-C5 -64°; O3-C4-C5-O6 140°; C4-C5-O7-C8 -170°; C5-O7-C8-N9 166°; hydrogen bond N17-H···O23 2.24 Å | 0.000 |
| 2 | C1-C2-O3-C4 173°; C2-O3-C4-C5 -64°; O3-C4-C5-O6 139°; C4-C5-O7-C8 -170°; C5-O7-C8-N9 167° | 0.034 |
| 3 | C1-C2-O3-C4 174°; C2-O3-C4-C5 -67°; O3-C4-C5-O6 -27°; C4-C5-O7-C8 167°; C5-O7-C8-N9 165°; hydrogen bond N17-H···O23 2.23 Å; hydrogen bond N21-H···O6 2.14 Å | 0.069 |
| 4 | C1-C2-O3-C4 167°; C2-O3-C4-C5 65°; O3-C4-C5-O6 -43°; C4-C5-O7-C8 168°; C5-O7-C8-N9 164°; hydrogen bond N17-H···O23 2.23 Å; hydrogen bond N21-H···O6 2.12 Å | 0.132 |

CCO[C@@]1(C(=O)O/C=N\O)C[C@@H]2CC[C@H](CN)[C@@H]2[C@@H]1S(N)(=O)=O:

| conformer | shape | relative energy (eV) |
| --- | --- | --- |
| 1 | C1-C2-O3-C4 155°; C2-O3-C4-C5 -67°; O3-C4-C5-O6 154°; C4-C5-O7-C8 -168°; C5-O7-C8-N9 -160°; hydrogen bond N21-H···N17 1.86 Å; hydrogen bond N21-H···O6 2.12 Å | 0.000 |
| 2 | C1-C2-O3-C4 -175°; C2-O3-C4-C5 66°; O3-C4-C5-O6 13°; C4-C5-O7-C8 -175°; C5-O7-C8-N9 -171°; hydrogen bond N21-H···O10 2.03 Å | 0.013 |
| 3 | C1-C2-O3-C4 -154°; C2-O3-C4-C5 75°; O3-C4-C5-O6 -24°; C4-C5-O7-C8 177°; C5-O7-C8-N9 176°; hydrogen bond N21-H···N17 1.83 Å | 0.040 |
| 4 | C1-C2-O3-C4 161°; C2-O3-C4-C5 -67°; O3-C4-C5-O6 144°; C4-C5-O7-C8 -177°; C5-O7-C8-N9 178° | 0.109 |
| 5 | C1-C2-O3-C4 143°; C2-O3-C4-C5 69°; O3-C4-C5-O6 142°; C4-C5-O7-C8 -172°; C5-O7-C8-N9 -171°; hydrogen bond N21-H···O6 2.19 Å | 0.151 |